Conformers, calculated (isolated molecules, atoms numbered as in the SMILES, hydrogens last, machine-learned potential, ±0.1 kcal/mol):

**O=C(O)CC(=O)Cc1ccc(C(F)(F)F)cc1**

conformer: shape | energy above the lowest (kcal/mol)
1: O1-C2-O3-H18 1°; O1-C2-C4-C5 -3°; C2-C4-C5-O6 -125°; C4-C5-C7-C8 45°; C5-C7-C8-C9 71° | 0.00
2: O1-C2-O3-H18 1°; O1-C2-C4-C5 6°; C2-C4-C5-O6 -126°; C4-C5-C7-C8 40°; C5-C7-C8-C9 72° | 0.02
3: O1-C2-O3-H18 1°; O1-C2-C4-C5 34°; C2-C4-C5-O6 118°; C4-C5-C7-C8 -52°; C5-C7-C8-C9 105° | 0.10
4: O1-C2-O3-H18 -1°; O1-C2-C4-C5 -33°; C2-C4-C5-O6 -120°; C4-C5-C7-C8 52°; C5-C7-C8-C9 74° | 0.11
5: O1-C2-O3-H18 -1°; O1-C2-C4-C5 8°; C2-C4-C5-O6 109°; C4-C5-C7-C8 150°; C5-C7-C8-C9 88° | 1.13

**O=C(O)CC(=O)F**

1: O1-C2-O3-H8 1°; O1-C2-C4-C5 10°; C2-C4-C5-O6 -109° | 0.00
2: O1-C2-O3-H8 -1°; O1-C2-C4-C5 140°; C2-C4-C5-O6 125° | 0.23
3: O1-C2-O3-H8 -178°; O1-C2-C4-C5 176°; C2-C4-C5-O6 4°; hydrogen bond O3-H···O6 1.82 Å | 0.98
4: O1-C2-O3-H8 -180°; O1-C2-C4-C5 5°; C2-C4-C5-O6 -107° | 5.83

10
O=C(O)CC(=O)F conformer 1, 0.00 kcal/mol
O 0.2265 -1.7364 0.0894
C 0.4818 -0.6941 -0.4442
O 1.3824 -0.5556 -1.4318
C -0.1703 0.6302 -0.1290
C -1.0206 0.5233 1.1011
O -2.1981 0.5398 1.1755
F -0.2525 0.4224 2.1999
H 1.7402 -1.4359 -1.6047
H -0.7928 0.9242 -0.9703
H 0.6033 1.3822 0.0140

10
O=C(O)CC(=O)F conformer 2, 0.23 kcal/mol
O -0.0324 1.3384 1.7105
C 0.2834 0.5470 0.8687
O 1.5444 0.3693 0.4386
C -0.6630 -0.4098 0.1815
C -0.3844 -0.5458 -1.2865
O -0.1694 -1.5257 -1.9069
F -0.4367 0.6605 -1.8868
H 2.0989 0.9985 0.9176
H -1.6748 -0.0401 0.3261
H -0.5661 -1.3923 0.6372

10
O=C(O)CC(=O)F conformer 3, 0.98 kcal/mol
O 0.4791 1.0940 2.0625
C 0.5329 0.7396 0.9205
O 1.4488 1.2065 0.0727
C -0.4658 -0.2939 0.4063
C -0.4353 -0.6403 -1.0467
O 0.3218 -0.2677 -1.8844
F -1.4149 -1.4895 -1.3588
H 1.3133 0.8187 -0.8076
H -1.4677 0.0461 0.6635
H -0.3121 -1.2136 0.9720

10
O=C(O)CC(=O)F conformer 4, 5.83 kcal/mol
O 1.0722 1.4402 0.6117
C 1.0211 0.3452 0.1419
O 2.1433 -0.3170 -0.2083
C -0.2712 -0.4201 -0.0898
C -1.4551 0.4418 0.2384
O -2.1680 0.3633 1.1751
F -1.6518 1.3608 -0.7193
H 1.9305 -1.1812 -0.5705
H -0.2910 -1.2985 0.5525
H -0.3299 -0.7345 -1.1318

**O=C(O)CC(=O)Oc1ccccc1**

1: O1-C2-O3-H14 0°; O1-C2-C4-C5 -3°; C2-C4-C5-O6 99°; C4-C5-O7-C8 170°; C5-O7-C8-C9 -72° | 0.00
2: O1-C2-O3-H14 180°; O1-C2-C4-C5 -179°; C2-C4-C5-O6 -1°; C4-C5-O7-C8 179°; C5-O7-C8-C9 93°; hydrogen bond O3-H···O6 1.75 Å | 0.11
3: O1-C2-O3-H14 -1°; O1-C2-C4-C5 132°; C2-C4-C5-O6 128°; C4-C5-O7-C8 178°; C5-O7-C8-C9 119° | 0.64
4: O1-C2-O3-H14 -3°; O1-C2-C4-C5 96°; C2-C4-C5-O6 2°; C4-C5-O7-C8 -180°; C5-O7-C8-C9 69° | 0.78

**O=C(O)C[SiH3]**

1: O1-C2-O3-H6 0°; O1-C2-C4-Si5 0° | 0.00
2: O1-C2-O3-H6 -180°; O1-C2-C4-Si5 0° | 4.61

11
O=C(O)C[SiH3] conformer 1, 0.00 kcal/mol
O -1.5115 -0.1843 1.0203
C -0.7414 -0.8635 0.3887
O -0.8791 -2.2009 0.2861
C 0.4512 -0.3476 -0.3579
Si 0.6124 1.5195 -0.2069
H -1.6668 -2.4316 0.7949
H 1.3419 -0.8503 0.0237
H 0.3657 -0.6539 -1.4020
H -0.5691 2.1828 -0.7814
H 1.8110 1.9258 -0.9683
H 0.7858 1.9040 1.2029

11
O=C(O)C[SiH3] conformer 2, 4.61 kcal/mol
O 1.2459 -1.5037 0.0941
C 1.2641 -0.3075 0.0115
O 2.4494 0.3444 -0.0438
C 0.0253 0.5516 -0.0385
Si -1.5288 -0.5093 0.0484
H 2.2924 1.2900 -0.1068
H 0.0333 1.1411 -0.9589
H 0.0471 1.2663 0.7880
H -2.6880 0.4053 0.0039
H -1.5855 -1.4152 -1.1087
H -1.5553 -1.2629 1.3107